## Computed geometry (isolated molecules, Å, at the energy minimum)

40
C16H17N3O3S
H -0.436 -5.450 1.752
C 0.672 -1.850 0.824
C 0.764 -2.294 2.165
H -0.130 -5.835 -0.971
C 2.723 3.395 -0.052
C -0.758 -4.948 -0.890
N -1.631 2.703 -0.410
C 1.071 -0.528 0.491
C 1.540 0.307 1.473
N 0.131 2.303 -1.784
C -0.225 -4.011 0.154
H 0.425 -3.954 3.501
H -3.789 3.896 -1.740
C 0.356 -3.613 2.476
H 0.098 -2.383 -1.185
H 2.724 3.821 -1.053
H -4.084 2.130 -1.640
H 0.979 -0.213 -0.539
S -2.272 2.657 -3.046
O 1.938 1.608 1.278
H -1.763 -5.283 -0.633
H -0.496 2.547 1.300
H 3.746 3.211 0.263
H 1.331 -1.736 4.174
C -1.195 2.556 -1.646
O -2.300 1.366 -3.660
C -0.125 -4.445 1.500
H 2.015 0.562 3.555
C 0.171 -2.734 -0.162
H -0.799 -4.468 -1.865
C 1.256 -1.400 3.148
C 0.542 2.299 -0.531
C -3.832 2.961 -2.290
H 2.425 1.372 -0.721
N -0.489 2.542 0.294
C 1.947 2.094 -0.055
O -1.893 3.808 -3.804
H 2.263 4.104 0.634
H -4.531 3.031 -3.120
C 1.634 -0.128 2.816

Structure: Cc1ccc2ccc(O[C@H](C)c3nc(S(C)(=O)=O)n[nH]3)cc2c1